**Electron affinities of radicals (calculated, gas phase, 298.15 K, ±0.7 kcal/mol)**

radical	anion	electron affinity (kcal/mol)
CC(C)C1CCN([S])C1	CC(C)C1CCN([S-])C1	28.8
CCOCC(C)c1nn(C(F)(F)F)c(N[O])c1CO	CCOCC(C)c1nn(C(F)(F)F)c(N[O-])c1CO	47.6
CCOCC(C)c1nn(C(F)(F)F)c([N]O)c1CO	CCOCC(C)c1nn(C(F)(F)F)c([N-]O)c1CO	52.0